Conformers (computed, gas phase, atoms numbered as in the SMILES, hydrogens last, ±0.1 kcal/mol)

**CC(=O)N/C=C/N(C)C**

| conformer | shape | energy above the lowest (kcal/mol) |
| --- | --- | --- |
| 1 | C1-C2-N4-C5 -179°; C2-N4-C5-C6 180°; C5-C6-N7-C8 140° | 0.00 |
| 2 | C1-C2-N4-C5 -180°; C2-N4-C5-C6 -8°; C5-C6-N7-C8 -7° | 1.15 |
| 3 | C1-C2-N4-C5 3°; C2-N4-C5-C6 168°; C5-C6-N7-C8 140° | 1.85 |
| 4 | C1-C2-N4-C5 0°; C2-N4-C5-C6 170°; C5-C6-N7-C8 -139° | 1.91 |

**CC(=O)N/C=C\N(C)C**

| conformer | shape | energy above the lowest (kcal/mol) |
| --- | --- | --- |
| 1 | C1-C2-N4-C5 179°; C2-N4-C5-C6 -180°; C5-C6-N7-C8 -119° | 0.00 |
| 2 | C1-C2-N4-C5 179°; C2-N4-C5-C6 -179°; C5-C6-N7-C8 116° | 0.01 |
| 3 | C1-C2-N4-C5 3°; C2-N4-C5-C6 -179°; C5-C6-N7-C8 90° | 1.97 |
| 4 | C1-C2-N4-C5 3°; C2-N4-C5-C6 -66°; C5-C6-N7-C8 -33° | 4.22 |

**CC#CCN(C=O)CC#CC**

| conformer | shape | energy above the lowest (kcal/mol) |
| --- | --- | --- |
| 1 | C3-C4-N5-C6 110°; C4-N5-C6-O7 -177°; C4-N5-C8-C9 -62° | 0.00 |
| 2 | C3-C4-N5-C6 113°; C4-N5-C6-O7 -179°; C4-N5-C8-C9 -63° | 0.01 |
| 3 | C3-C4-N5-C6 -113°; C4-N5-C6-O7 178°; C4-N5-C8-C9 60° | 0.01 |
| 4 | C3-C4-N5-C6 114°; C4-N5-C6-O7 -179°; C4-N5-C8-C9 -63° | 0.02 |
| 5 | C3-C4-N5-C6 -87°; C4-N5-C6-O7 175°; C4-N5-C8-C9 -64° | 2.20 |

**CC(=O)Nc1ncc(N(C)C)cn1**

| conformer | shape | energy above the lowest (kcal/mol) |
| --- | --- | --- |
| 1 | C1-C2-N4-C5 0°; C2-N4-C5-N6 -1°; C7-C8-N9-C10 -160° | 0.00 |
| 2 | C1-C2-N4-C5 -178°; C2-N4-C5-N6 178°; C7-C8-N9-C10 -22° | 3.83 |

**C=C[C@H](COC)C[C@H](C)C=C**

| conformer | shape | energy above the lowest (kcal/mol) |
| --- | --- | --- |
| 1 | C1-C2-C3-C4 -121°; C2-C3-C4-O5 -69°; C3-C4-O5-C6 178°; C2-C3-C7-C8 179°; C3-C7-C8-C9 -179° | 0.00 |
| 2 | C1-C2-C3-C4 -113°; C2-C3-C4-O5 179°; C3-C4-O5-C6 -177°; C2-C3-C7-C8 -157°; C3-C7-C8-C9 -176° | 1.34 |
| 3 | C1-C2-C3-C4 14°; C2-C3-C4-O5 171°; C3-C4-O5-C6 179°; C2-C3-C7-C8 -58°; C3-C7-C8-C9 -60° | 2.13 |
| 4 | C1-C2-C3-C4 -105°; C2-C3-C4-O5 175°; C3-C4-O5-C6 179°; C2-C3-C7-C8 -71°; C3-C7-C8-C9 74° | 2.26 |
| 5 | C1-C2-C3-C4 134°; C2-C3-C4-O5 -85°; C3-C4-O5-C6 77°; C2-C3-C7-C8 -177°; C3-C7-C8-C9 -179° | 2.27 |

**C=C[C@H](COC)C[C@@H](C)C=C**

| conformer | shape | energy above the lowest (kcal/mol) |
| --- | --- | --- |
| 1 | C1-C2-C3-C4 -119°; C2-C3-C4-O5 -64°; C3-C4-O5-C6 178°; C2-C3-C7-C8 -66°; C3-C7-C8-C9 173° | 0.00 |
| 2 | C1-C2-C3-C4 -125°; C2-C3-C4-O5 51°; C3-C4-O5-C6 66°; C2-C3-C7-C8 -65°; C3-C7-C8-C9 175° | 1.02 |
| 3 | C1-C2-C3-C4 -113°; C2-C3-C4-O5 177°; C3-C4-O5-C6 -179°; C2-C3-C7-C8 -57°; C3-C7-C8-C9 176° | 1.21 |
| 4 | C1-C2-C3-C4 -121°; C2-C3-C4-O5 -63°; C3-C4-O5-C6 178°; C2-C3-C7-C8 -66°; C3-C7-C8-C9 168° | 1.36 |
| 5 | C1-C2-C3-C4 -121°; C2-C3-C4-O5 -68°; C3-C4-O5-C6 179°; C2-C3-C7-C8 176°; C3-C7-C8-C9 59° | 1.77 |